Binding of pairs of molecules (calculated, gas phase, best geometry found, against the relaxed molecules far apart, ±0.4 kJ/mol)

{"pair": "methanol (CO) with neopentane (CC(C)(C)C)", "energy_gained_on_contact_kj_per_mol": 9, "closest_contact": "H···H 2.54 Å"}
{"pair": "Sc1cc[nH]n1 with dimethyl ether (COC)", "energy_gained_on_contact_kj_per_mol": 35, "closest_contact": "H···O 1.88 Å"}
{"pair": "C[C@@H](F)Cl with fluorobenzene (Fc1ccccc1)", "energy_gained_on_contact_kj_per_mol": 15, "closest_contact": "H···C 2.83 Å"}
{"pair": "CO[SiH2]CC#N with pyrrole (c1cc[nH]c1)", "energy_gained_on_contact_kj_per_mol": 28, "closest_contact": "H···C 2.64 Å"}